Acidities, computed (gas phase, 298.15 K, ±0.02 eV)

**CSC=NOC(=O)CB(O)O**

{"ion_formed": "CSC=NOC(=O)[CH-]B(O)O", "atom": "C", "deprotonation_enthalpy_ev": 15.006}
{"ion_formed": "CSC=NOC(=O)CB([O-])O", "atom": "O", "deprotonation_enthalpy_ev": 15.351}

**NCC(Nc1ccccn1)c1nnsn1**

{"ion_formed": "NCC([N-]c1ccccn1)c1nnsn1", "atom": "N", "deprotonation_enthalpy_ev": 15.171}
{"ion_formed": "[NH-]CC(Nc1ccccn1)c1nnsn1", "atom": "N", "deprotonation_enthalpy_ev": 16.164}